# Calculated bonds broken and formed (gas phase, 298.15 K, bond dissociation enthalpies in kcal/mol, machine-learned potential, ±0.5 kcal/mol)

CCCC(=O)N=C[N+](=O)[O-] + chlorine (ClCl) -> hydrogen chloride (Cl) + CC(Cl)CC(=O)N=C[N+](=O)[O-]; broken H-C in CCCC(=O)N=C[N+](=O)[O-] 99.4, Cl-Cl in chlorine (ClCl) 57.8; formed H-Cl in hydrogen chloride (Cl) 103.0, C-Cl in CC(Cl)CC(=O)N=C[N+](=O)[O-] 83.7; ΔH 157.2 - 186.7 = -29.5 kcal/mol